Heats of reaction, calculated (isolated molecules, 298.15 K, ±3 kJ/mol)

reaction: type | heat of reaction (kJ/mol) | Gibbs energy of reaction (kJ/mol) | log10 K
CC(=O)c1cccc(CCCN)c1 + methane, C -> ethylamine, CCN + CCc1cccc(C(C)=O)c1: exchange of groups with methane | 16 | 5 | -0.8
CC(=O)c1cccc(CCCO)c1 + hydroxylamine, NO -> CC(=NO)c1cccc(CCCO)c1 + water, O: oxime formation | -40 | -35 | 6.2
CC(=O)c1cccc(CCF)c1 + chlorine, ClCl -> CC(=O)c1cccc(CC(F)Cl)c1 + hydrogen chloride, Cl: chlorination of a saturated carbon | -131 | -127 | 22.3
CC(=O)c1cccc(CCN(C)C)c1 + hydrogen, [H][H] -> CC(O)c1cccc(CCN(C)C)c1: hydrogenation of the C=O bond | -50 | -13 | 2.4